## Reaction thermochemistry (calculated, isolated molecules, 298.15 K, ±0.7 kcal/mol)

reaction: heat of reaction (kcal/mol); ΔG (kcal/mol)
O=Cc1cscc1[N+](=O)[O-] + hydroxylamine (NO) → O=[N+]([O-])c1cscc1C=NO + water (O): -13.6; -12.3
O=[N+]([O-])c1ccsc1 + nitric acid (O[N+](=O)[O-]) → O=[N+]([O-])c1cscc1[N+](=O)[O-] + water (O): -18.0; -16.2
O=[N+]([O-])c1cscc1-c1ccccc1 + 3 hydrogen ([H][H]) → Nc1cscc1-c1ccccc1 + 2 water (O): -112.5; -109.3
O=[N+]([O-])c1cscc1C(F)(F)F + 3 hydrogen ([H][H]) → Nc1cscc1C(F)(F)F + 2 water (O): -115.0; -112.2
O=[N+]([O-])c1cscc1C1CC1 + nitric acid (O[N+](=O)[O-]) → O=[N+]([O-])c1scc(C2CC2)c1[N+](=O)[O-] + water (O): -17.9; -16.9
O=[N+]([O-])c1cscc1CO + chlorine (ClCl) → O=[N+]([O-])c1cscc1C(O)Cl + hydrogen chloride (Cl): -31.0; -30.2
O=[N+]([O-])c1cscc1Cc1ccccc1 + chlorine (ClCl) → O=[N+]([O-])c1cscc1C(Cl)c1ccccc1 + hydrogen chloride (Cl): -27.3; -26.2
O=[N+]([O-])c1cscc1Cl + nitric acid (O[N+](=O)[O-]) → O=[N+]([O-])c1csc([N+](=O)[O-])c1Cl + water (O): -19.5; -18.2